Enthalpies of homolysis, computed (gas phase, 298.15 K, some bonds left out, from a machine-learned potential, ±2 kJ/mol):

**Cc1ccc(CCS(C)=O)cc1**

{"bond": "C-C", "radicals_formed": "methyl radical, [CH3] + CS(=O)CCc1cc[c]cc1", "enthalpy_of_homolysis_kj_per_mol": 432}
{"bond": "C-C", "radicals_formed": "Cc1cc[c]cc1 + [CH2]CS(C)=O", "enthalpy_of_homolysis_kj_per_mol": 428}
{"bond": "C-C", "radicals_formed": "[CH2]c1ccc(C)cc1 + [CH2]S(C)=O", "enthalpy_of_homolysis_kj_per_mol": 327}
{"bond": "C-S", "radicals_formed": "[CH2]Cc1ccc(C)cc1 + C[S]=O", "enthalpy_of_homolysis_kj_per_mol": 232}
{"bond": "C-S", "radicals_formed": "Cc1ccc(CC[S]=O)cc1 + methyl radical, [CH3]", "enthalpy_of_homolysis_kj_per_mol": 228}
{"bond": "C-H", "radicals_formed": "[CH2]c1ccc(CCS(C)=O)cc1 + hydrogen atom, [H]", "enthalpy_of_homolysis_kj_per_mol": 376}
{"bond": "C-H", "radicals_formed": "Cc1[c]cc(CCS(C)=O)cc1 + hydrogen atom, [H]", "enthalpy_of_homolysis_kj_per_mol": 471}
{"bond": "C-H", "radicals_formed": "Cc1c[c]c(CCS(C)=O)cc1 + hydrogen atom, [H]", "enthalpy_of_homolysis_kj_per_mol": 469}
{"bond": "C-H", "radicals_formed": "Cc1ccc([CH]CS(C)=O)cc1 + hydrogen atom, [H]", "enthalpy_of_homolysis_kj_per_mol": 363}
{"bond": "C-H", "radicals_formed": "Cc1ccc(C[CH]S(C)=O)cc1 + hydrogen atom, [H]", "enthalpy_of_homolysis_kj_per_mol": 410}
{"bond": "C-H", "radicals_formed": "[CH2]S(=O)CCc1ccc(C)cc1 + hydrogen atom, [H]", "enthalpy_of_homolysis_kj_per_mol": 423}

**C=CC(C=O)c1ccco1**

{"bond": "C-C", "radicals_formed": "vinyl radical, [CH]=C + O=C[CH]c1ccco1", "enthalpy_of_homolysis_kj_per_mol": 319}
{"bond": "C-C", "radicals_formed": "C=C[CH]c1ccco1 + formyl radical, [CH]=O", "enthalpy_of_homolysis_kj_per_mol": 236}
{"bond": "C-C", "radicals_formed": "C=C[CH]C=O + [c]1ccco1", "enthalpy_of_homolysis_kj_per_mol": 375}
{"bond": "C-H", "radicals_formed": "[CH]=CC(C=O)c1ccco1 + hydrogen atom, [H]", "enthalpy_of_homolysis_kj_per_mol": 466}
{"bond": "C-H", "radicals_formed": "C=[C]C(C=O)c1ccco1 + hydrogen atom, [H]", "enthalpy_of_homolysis_kj_per_mol": 456}
{"bond": "C-H", "radicals_formed": "C=C[C](C=O)c1ccco1 + hydrogen atom, [H]", "enthalpy_of_homolysis_kj_per_mol": 300}
{"bond": "C-H", "radicals_formed": "C=CC([C]=O)c1ccco1 + hydrogen atom, [H]", "enthalpy_of_homolysis_kj_per_mol": 376}
{"bond": "C-H", "radicals_formed": "C=CC(C=O)c1[c]cco1 + hydrogen atom, [H]", "enthalpy_of_homolysis_kj_per_mol": 504}
{"bond": "C-H", "radicals_formed": "C=CC(C=O)c1c[c]co1 + hydrogen atom, [H]", "enthalpy_of_homolysis_kj_per_mol": 503}
{"bond": "C-H", "radicals_formed": "C=CC(C=O)c1cc[c]o1 + hydrogen atom, [H]", "enthalpy_of_homolysis_kj_per_mol": 503}

**C[Si](C)(C)CC(=O)C=C(O)C(F)F**

{"bond": "C-Si", "radicals_formed": "methyl radical, [CH3] + C[Si](C)CC(=O)C=C(O)C(F)F", "enthalpy_of_homolysis_kj_per_mol": 388}
{"bond": "C-Si", "radicals_formed": "C[Si](C)C + [CH2]C(=O)C=C(O)C(F)F", "enthalpy_of_homolysis_kj_per_mol": 371}
{"bond": "C-C", "radicals_formed": "[CH2][Si](C)(C)C + O=[C]C=C(O)C(F)F", "enthalpy_of_homolysis_kj_per_mol": 381}
{"bond": "C-C", "radicals_formed": "C[Si](C)(C)C[C]=O + [CH]=C(O)C(F)F", "enthalpy_of_homolysis_kj_per_mol": 453}
{"bond": "C-O", "radicals_formed": "C[Si](C)(C)CC(=O)C=[C]C(F)F + hydroxyl radical, [OH]", "enthalpy_of_homolysis_kj_per_mol": 506}
{"bond": "C-F", "radicals_formed": "C[Si](C)(C)CC(=O)C=C(O)[CH]F + fluorine atom, [F]", "enthalpy_of_homolysis_kj_per_mol": 444}
{"bond": "C-H", "radicals_formed": "[CH2][Si](C)(C)CC(=O)C=C(O)C(F)F + hydrogen atom, [H]", "enthalpy_of_homolysis_kj_per_mol": 424}
{"bond": "C-H", "radicals_formed": "C[Si](C)(C)[CH]C(=O)C=C(O)C(F)F + hydrogen atom, [H]", "enthalpy_of_homolysis_kj_per_mol": 398}
{"bond": "C-H", "radicals_formed": "C[Si](C)(C)CC(=O)[C]=C(O)C(F)F + hydrogen atom, [H]", "enthalpy_of_homolysis_kj_per_mol": 489}
{"bond": "O-H", "radicals_formed": "C[Si](C)(C)CC(=O)C=C([O])C(F)F + hydrogen atom, [H]", "enthalpy_of_homolysis_kj_per_mol": 401}
{"bond": "C-H", "radicals_formed": "C[Si](C)(C)CC(=O)C=C(O)[C](F)F + hydrogen atom, [H]", "enthalpy_of_homolysis_kj_per_mol": 391}

**CC(=O)C1=CCCC1**

{"bond": "C-C", "radicals_formed": "methyl radical, [CH3] + O=[C]C1=CCCC1", "enthalpy_of_homolysis_kj_per_mol": 355}
{"bond": "C-C", "radicals_formed": "acetyl radical, C[C]=O + [C]1=CCCC1", "enthalpy_of_homolysis_kj_per_mol": 422}
{"bond": "C-H", "radicals_formed": "[CH2]C(=O)C1=CCCC1 + hydrogen atom, [H]", "enthalpy_of_homolysis_kj_per_mol": 404}
{"bond": "C-H", "radicals_formed": "CC(=O)C1=[C]CCC1 + hydrogen atom, [H]", "enthalpy_of_homolysis_kj_per_mol": 474}
{"bond": "C-H", "radicals_formed": "CC(=O)C1=C[CH]CC1 + hydrogen atom, [H]", "enthalpy_of_homolysis_kj_per_mol": 336}
{"bond": "C-H", "radicals_formed": "CC(=O)C1=CC[CH]C1 + hydrogen atom, [H]", "enthalpy_of_homolysis_kj_per_mol": 405}
{"bond": "C-H", "radicals_formed": "CC(=O)C1=CCC[CH]1 + hydrogen atom, [H]", "enthalpy_of_homolysis_kj_per_mol": 363}